# Enthalpies of homolysis, calculated (isolated molecules, 298.15 K, ±0.5 kcal/mol)

## COC(=O)C=C(C)Cl

bond: radicals formed, enthalpy of homolysis (kcal/mol)
C-O: [CH3] + CC(Cl)=CC([O])=O, 88.1
C-O: C[O] + CC(Cl)=C[C]=O, 99.0
C-C: CO[C]=O + [CH]=C(C)Cl, 105.7
C-C: COC(=O)C=[C]Cl + [CH3], 102.3
C-Cl: C[C]=CC(=O)OC + [Cl], 92.8
C-H: [CH2]OC(=O)C=C(C)Cl + [H], 99.0
C-H: COC(=O)[C]=C(C)Cl + [H], 113.3
C-H: [CH2]C(Cl)=CC(=O)OC + [H], 88.0

## C=CCC(=O)COC

C-C: [CH]=C + [CH2]C(=O)COC, 93.5
C-C: [CH2]C=C + COC[C]=O, 68.8
C-C: C=CC[C]=O + [CH2]OC, 78.9
C-O: [CH2]C(=O)CC=C + C[O], 78.3
C-O: C=CCC(=O)C[O] + [CH3], 83.0
C-H: [CH]=CCC(=O)COC + [H], 111.9
C-H: C=[C]CC(=O)COC + [H], 108.5
C-H: C=C[CH]C(=O)COC + [H], 80.2
C-H: C=CCC(=O)[CH]OC + [H], 84.2
C-H: [CH2]OCC(=O)CC=C + [H], 96.9

## COC(O)CN1CC1

C-O: [CH3] + [O]C(O)CN1CC1, 85.2
C-O: C[O] + O[CH]CN1CC1, 90.2
C-O: CO[CH]CN1CC1 + [OH], 102.1
C-C: CO[CH]O + [CH2]N1CC1, 87.1
C-N: [CH2]C(O)OC + C1C[N]1, 82.2
C-H: [CH2]OC(O)CN1CC1 + [H], 96.9
C-H: CO[C](O)CN1CC1 + [H], 96.0
O-H: COC([O])CN1CC1 + [H], 108.0
C-H: COC(O)[CH]N1CC1 + [H], 98.4
C-H: COC(O)CN1[CH]C1 + [H], 106.4

## CC(=O)CC(=O)CF

C-C: [CH3] + O=[C]CC(=O)CF, 85.7
C-C: C[C]=O + [CH2]C(=O)CF, 76.4
C-C: [CH2]C(C)=O + O=[C]CF, 79.1
C-C: CC(=O)C[C]=O + [CH2]F, 84.3
C-F: [CH2]C(=O)CC(C)=O + [F], 104.4
C-H: [CH2]C(=O)CC(=O)CF + [H], 96.6
C-H: CC(=O)[CH]C(=O)CF + [H], 92.3
C-H: CC(=O)CC(=O)[CH]F + [H], 91.6

## C=CCC1CCN1

C-C: [CH]=C + [CH2]C1CCN1, 100.2
C-C: [CH2]C=C + [CH]1CCN1, 72.9
C-H: [CH]=CCC1CCN1 + [H], 111.0
C-H: C=[C]CC1CCN1 + [H], 107.7
C-H: C=C[CH]C1CCN1 + [H], 87.0
C-H: C=CC[C]1CCN1 + [H], 93.2
C-H: C=CCC1[CH]CN1 + [H], 101.7
C-H: C=CCC1C[CH]N1 + [H], 94.0
N-H: C=CCC1CC[N]1 + [H], 94.5

## CCC(C)OS(C)(=O)=O

C-C: [CH3] + [CH2]C(C)OS(C)(=O)=O, 91.6
C-C: [CH2]C + C[CH]OS(C)(=O)=O, 89.6
C-C: CC[CH]OS(C)(=O)=O + [CH3], 92.3
C-O: C[CH]CC + CS([O])(=O)=O, 90.4
O-S: CCC(C)[O] + C[S](=O)=O, 83.3
C-S: CCC(C)O[S](=O)=O + [CH3], 78.1
C-H: [CH2]CC(C)OS(C)(=O)=O + [H], 101.7
C-H: C[CH]C(C)OS(C)(=O)=O + [H], 99.4
C-H: CC[C](C)OS(C)(=O)=O + [H], 99.5
C-H: [CH2]C(CC)OS(C)(=O)=O + [H], 103.9
C-H: [CH2]S(=O)(=O)OC(C)CC + [H], 105.1